Effects of one substituent (calculated, gas phase, 298.15 K, ±0.5 kcal/mol)

Bond dissociation enthalpy

| substituent | molecule | product | bond dissociation enthalpy (kcal/mol) |
| --- | --- | --- | --- |
| bromo | CCCC(C)CBr | [CH2]CC + C[CH]CBr | 84.7 |
| tert-butyl | CCCC(C)CC(C)(C)C | [CH2]CC + C[CH]CC(C)(C)C | 84.9 |
| methylsulfonyl | CCCC(C)CS(C)(=O)=O | [CH2]CC + C[CH]CS(C)(=O)=O | 85.0 |
| methylthio | CCCC(C)CSC | [CH2]CC + C[CH]CSC | 85.9 |
| mercapto | CCCC(C)CS | [CH2]CC + C[CH]CS | 86.2 |
| aminomethyl | CCCC(C)CCN | [CH2]CC + C[CH]CCN | 86.3 |
| isopropyl | CCCC(C)CC(C)C | [CH2]CC + C[CH]CC(C)C | 86.3 |
| hydroxymethyl | CCCC(C)CCO | [CH2]CC + C[CH]CCO | 86.4 |
| ethyl | CCCC(C)CCC | [CH2]CC + C[CH]CCC | 86.5 |
| methyl | CCCC(C)CC | [CH2]CC + C[CH]CC | 86.5 |
| chloro | CCCC(C)CCl | [CH2]CC + C[CH]CCl | 86.6 |
| trifluoromethyl | CCCC(C)CC(F)(F)F | [CH2]CC + C[CH]CC(F)(F)F | 86.6 |
| dimethylamino | CCCC(C)CN(C)C | [CH2]CC + C[CH]CN(C)C | 86.9 |
| cyclopropyl | CCCC(C)CC1CC1 | [CH2]CC + C[CH]CC1CC1 | 86.9 |
| benzyl | CCCC(C)CCc1ccccc1 | [CH2]CC + C[CH]CCc1ccccc1 | 87.1 |
| formyl | CCCC(C)CC=O | [CH2]CC + C[CH]CC=O | 87.2 |
| acetyl | CCCC(C)CC(C)=O | [CH2]CC + C[CH]CC(C)=O | 87.3 |
| amino | CCCC(C)CN | [CH2]CC + C[CH]CN | 87.4 |
| hydroxy | CCCC(C)CO | [CH2]CC + C[CH]CO | 87.4 |
| carbamoyl | CCCC(C)CC(N)=O | [CH2]CC + C[CH]CC(N)=O | 87.4 |
| carboxy | CCCC(C)CC(=O)O | [CH2]CC + C[CH]CC(=O)O | 87.6 |
| vinyl | C=CCC(C)CCC | C=CC[CH]C + [CH2]CC | 87.6 |
| methoxycarbonyl | CCCC(C)CC(=O)OC | [CH2]CC + C[CH]CC(=O)OC | 87.7 |
| nitro | CCCC(C)C[N+](=O)[O-] | [CH2]CC + C[CH]C[N+](=O)[O-] | 87.8 |
| acetoxy | CCCC(C)COC(C)=O | [CH2]CC + C[CH]COC(C)=O | 87.8 |
| phenyl | CCCC(C)Cc1ccccc1 | [CH2]CC + C[CH]Cc1ccccc1 | 87.9 |
| acetamido | CCCC(C)CNC(C)=O | [CH2]CC + C[CH]CNC(C)=O | 88.0 |
| fluoro | CCCC(C)CF | [CH2]CC + C[CH]CF | 88.0 |
| methoxy | CCCC(C)COC | [CH2]CC + C[CH]COC | 88.2 |
| ethynyl | C#CCC(C)CCC | C#CC[CH]C + [CH2]CC | 88.7 |
| cyano | CCCC(C)CC#N | [CH2]CC + C[CH]CC#N | 89.4 |

| substituent | molecule | product | bond dissociation enthalpy (kcal/mol) |
| --- | --- | --- | --- |
| vinyl | C=CC1CCN(CC)C(=O)C1 | C=C[C]1CCN(CC)C(=O)C1 + [H] | 83.6 |
| formyl | CCN1CCC(C=O)CC1=O | CCN1CC[C](C=O)CC1=O + [H] | 86.8 |
| ethynyl | C#CC1CCN(CC)C(=O)C1 | C#C[C]1CCN(CC)C(=O)C1 + [H] | 87.3 |
| phenyl | CCN1CCC(c2ccccc2)CC1=O | CCN1CC[C](c2ccccc2)CC1=O + [H] | 88.3 |
| acetyl | CCN1CCC(C(C)=O)CC1=O | CCN1CC[C](C(C)=O)CC1=O + [H] | 88.6 |
| cyano | CCN1CCC(C#N)CC1=O | CCN1CC[C](C#N)CC1=O + [H] | 90.6 |
| carboxy | CCN1CCC(C(=O)O)CC1=O | CCN1CC[C](C(=O)O)CC1=O + [H] | 90.6 |
| methoxycarbonyl | CCN1CCC(C(=O)OC)CC1=O | CCN1CC[C](C(=O)OC)CC1=O + [H] | 90.9 |
| amino | CCN1CCC(N)CC1=O | CCN1CC[C](N)CC1=O + [H] | 91.3 |
| dimethylamino | CCN1CCC(N(C)C)CC1=O | CCN1CC[C](N(C)C)CC1=O + [H] | 91.7 |
| methylthio | CCN1CCC(SC)CC1=O | CCN1CC[C](SC)CC1=O + [H] | 92.1 |
| carbamoyl | CCN1CCC(C(N)=O)CC1=O | CCN1CC[C](C(N)=O)CC1=O + [H] | 92.3 |
| mercapto | CCN1CCC(S)CC1=O | CCN1CC[C](S)CC1=O + [H] | 93.0 |
| nitro | CCN1CCC([N+](=O)[O-])CC1=O | CCN1CC[C]([N+](=O)[O-])CC1=O + [H] | 93.8 |
| hydroxy | CCN1CCC(O)CC1=O | CCN1CC[C](O)CC1=O + [H] | 94.9 |
| acetamido | CCN1CCC(NC(C)=O)CC1=O | CCN1CC[C](NC(C)=O)CC1=O + [H] | 95.1 |
| methoxy | CCN1CCC(OC)CC1=O | CCN1CC[C](OC)CC1=O + [H] | 95.5 |
| cyclopropyl | CCN1CCC(C2CC2)CC1=O | CCN1CC[C](C2CC2)CC1=O + [H] | 96.7 |
| benzyl | CCN1CCC(Cc2ccccc2)CC1=O | CCN1CC[C](Cc2ccccc2)CC1=O + [H] | 96.7 |
| chloro | CCN1CCC(Cl)CC1=O | CCN1CC[C](Cl)CC1=O + [H] | 96.8 |
| tert-butyl | CCN1CCC(C(C)(C)C)CC1=O | CCN1CC[C](C(C)(C)C)CC1=O + [H] | 96.9 |
| isopropyl | CCN1CCC(C(C)C)CC1=O | CCN1CC[C](C(C)C)CC1=O + [H] | 97.0 |
| methyl | CCN1CCC(C)CC1=O | CCN1CC[C](C)CC1=O + [H] | 97.3 |
| ethyl | CCC1CCN(CC)C(=O)C1 | CC[C]1CCN(CC)C(=O)C1 + [H] | 97.4 |
| aminomethyl | CCN1CCC(CN)CC1=O | CCN1CC[C](CN)CC1=O + [H] | 97.7 |
| bromo | CCN1CCC(Br)CC1=O | CCN1CC[C](Br)CC1=O + [H] | 97.8 |
| hydroxymethyl | CCN1CCC(CO)CC1=O | CCN1CC[C](CO)CC1=O + [H] | 98.0 |
| methylsulfonyl | CCN1CCC(S(C)(=O)=O)CC1=O | CCN1CC[C](S(C)(=O)=O)CC1=O + [H] | 98.2 |
| H | CCN1CCCCC1=O | CCN1CC[CH]CC1=O + [H] | 99.0 |
| fluoro | CCN1CCC(F)CC1=O | CCN1CC[C](F)CC1=O + [H] | 99.2 |
| trifluoromethyl | CCN1CCC(C(F)(F)F)CC1=O | CCN1CC[C](C(F)(F)F)CC1=O + [H] | 99.4 |
| acetoxy | CCN1CCC(OC(C)=O)CC1=O | CCN1CC[C](OC(C)=O)CC1=O + [H] | 99.6 |

Proton affinity

| substituent | molecule | product | proton affinity (kcal/mol) |
| --- | --- | --- | --- |
| nitro | CC(C)(C)c1nccc([N+](=O)[O-])n1 | CC(C)(C)c1nccc([N+](=O)[O-])[nH+]1 | 209.6 |
| cyano | CC(C)(C)c1nccc(C#N)n1 | CC(C)(C)c1nccc(C#N)[nH+]1 | 209.7 |
| fluoro | CC(C)(C)c1nccc(F)n1 | CC(C)(C)c1nccc(F)[nH+]1 | 211.6 |
| trifluoromethyl | CC(C)(C)c1nccc(C(F)(F)F)n1 | CC(C)(C)c1nccc(C(F)(F)F)[nH+]1 | 212.4 |
| methylsulfonyl | CC(C)(C)c1nccc(S(C)(=O)=O)n1 | CC(C)(C)c1nccc(S(C)(=O)=O)[nH+]1 | 215.3 |
| chloro | CC(C)(C)c1nccc(Cl)n1 | CC(C)(C)c1nccc(Cl)[nH+]1 | 216.1 |
| hydroxy | CC(C)(C)c1nccc(O)n1 | CC(C)(C)c1nccc(O)[nH+]1 | 217.0 |
| bromo | CC(C)(C)c1nccc(Br)n1 | CC(C)(C)c1nccc(Br)[nH+]1 | 217.0 |
| carboxy | CC(C)(C)c1nccc(C(=O)O)n1 | CC(C)(C)c1nccc(C(=O)O)[nH+]1 | 217.3 |
| formyl | CC(C)(C)c1nccc(C=O)n1 | CC(C)(C)c1nccc(C=O)[nH+]1 | 218.4 |
| mercapto | CC(C)(C)c1nccc(S)n1 | CC(C)(C)c1nccc(S)[nH+]1 | 219.9 |
| carbamoyl | CC(C)(C)c1nccc(C(N)=O)n1 | CC(C)(C)c1nccc(C(N)=O)[nH+]1 | 220.0 |
| acetyl | CC(=O)c1ccnc(C(C)(C)C)n1 | CC(=O)c1ccnc(C(C)(C)C)[nH+]1 | 222.3 |
| methoxy | COc1ccnc(C(C)(C)C)n1 | COc1ccnc(C(C)(C)C)[nH+]1 | 222.5 |
| ethynyl | C#Cc1ccnc(C(C)(C)C)n1 | C#Cc1ccnc(C(C)(C)C)[nH+]1 | 222.8 |
| methylthio | CSc1ccnc(C(C)(C)C)n1 | CSc1ccnc(C(C)(C)C)[nH+]1 | 223.7 |
| acetoxy | CC(=O)Oc1ccnc(C(C)(C)C)n1 | CC(=O)Oc1ccnc(C(C)(C)C)[nH+]1 | 223.9 |
| amino | CC(C)(C)c1nccc(N)n1 | CC(C)(C)c1nccc(N)[nH+]1 | 224.9 |
| vinyl | C=Cc1ccnc(C(C)(C)C)n1 | C=Cc1ccnc(C(C)(C)C)[nH+]1 | 225.1 |
| methoxycarbonyl | COC(=O)c1ccnc(C(C)(C)C)n1 | COC(=O)c1ccnc(C(C)(C)C)[nH+]1 | 225.4 |
| cyclopropyl | CC(C)(C)c1nccc(C2CC2)n1 | CC(C)(C)c1nccc(C2CC2)[nH+]1 | 226.1 |
| ethyl | CCc1ccnc(C(C)(C)C)n1 | CCc1ccnc(C(C)(C)C)[nH+]1 | 226.6 |
| hydroxymethyl | CC(C)(C)c1nccc(CO)n1 | CC(C)(C)c1nccc(CO)[nH+]1 | 226.7 |
| isopropyl | CC(C)c1ccnc(C(C)(C)C)n1 | CC(C)c1ccnc(C(C)(C)C)[nH+]1 | 227.4 |
| phenyl | CC(C)(C)c1nccc(-c2ccccc2)n1 | CC(C)(C)c1nccc(-c2ccccc2)[nH+]1 | 228.1 |
| acetamido | CC(=O)Nc1ccnc(C(C)(C)C)n1 | CC(=O)Nc1ccnc(C(C)(C)C)[nH+]1 | 228.8 |
| tert-butyl | CC(C)(C)c1ccnc(C(C)(C)C)n1 | CC(C)(C)c1ccnc(C(C)(C)C)[nH+]1 | 229.4 |
| benzyl | CC(C)(C)c1nccc(Cc2ccccc2)n1 | CC(C)(C)c1nccc(Cc2ccccc2)[nH+]1 | 231.4 |
| dimethylamino | CN(C)c1ccnc(C(C)(C)C)n1 | CN(C)c1ccnc(C(C)(C)C)[nH+]1 | 231.5 |
| aminomethyl | CC(C)(C)c1nccc(CN)n1 | CC(C)(C)c1nccc(CN)[nH+]1 | 232.7 |